Distorted molecules: calculated forces (kcal/mol/Å, ±0.2) and positions (Å); atoms in the order of the SMILES, hydrogens last

## CC(=O)CC[C@H](Cl)C(C)(C)C

Energy above the relaxed shape: 7.2 kcal/mol

atom	Fx (kcal/mol/Å)	Fy (kcal/mol/Å)	Fz (kcal/mol/Å)	x (Å)	y (Å)	z (Å)
C1	-33.6	0.4	-5.1	3.618	-0.807	1.969
C2	18.1	0.4	47.2	2.330	-0.915	1.107
O3	0.8	-4.9	-27.2	2.359	-1.200	-0.053
C4	-6.0	11.7	-19.8	1.045	-0.676	1.872
C5	-14.0	22.2	-5.6	-0.172	-0.643	0.958
C6	72.1	2.9	12.2	-0.248	0.560	-0.018
Cl7	-3.9	-2.1	-3.4	-0.345	2.062	1.017
C8	-39.6	14.6	-3.5	-1.282	0.525	-1.096
C9	-11.5	-22.9	7.8	-1.046	-0.692	-1.964
C10	32.3	20.8	22.7	-1.192	1.772	-1.990
C11	19.5	-27.5	3.4	-2.720	0.484	-0.490
H12	11.1	-1.2	-2.8	4.457	-1.057	1.352
H13	4.5	-4.4	-0.2	3.668	0.220	2.344
H14	2.9	5.8	-6.4	3.524	-1.487	2.829
H15	1.3	-7.4	5.4	0.927	-1.452	2.615
H16	0.8	4.2	4.1	1.141	0.259	2.413
H17	4.0	-7.2	-0.1	-1.092	-0.598	1.550
H18	-2.6	-12.7	-2.7	-0.163	-1.520	0.338
H19	-35.2	-4.4	13.8	0.787	0.674	-0.509
H20	-1.6	9.1	-5.4	-1.231	-1.635	-1.422
H21	17.1	4.2	-3.2	-0.046	-0.759	-2.339
H22	-5.9	0.2	-2.7	-1.701	-0.669	-2.826
H23	-1.1	-17.1	-14.9	-1.371	2.690	-1.371
H24	-1.6	-2.3	-1.2	-1.882	1.743	-2.825
H25	-21.2	-2.3	0.5	-0.136	1.873	-2.357
H26	1.6	-0.2	0.9	-2.929	1.341	0.144
H27	0.5	18.1	-5.6	-2.856	-0.468	0.079
H28	-9.1	2.1	-7.8	-3.424	0.454	-1.303

## N#Cc1ccc([C@H](Cl)COC(F)(F)F)cc1

Energy above the relaxed shape: 10.9 kcal/mol

atom	Fx (kcal/mol/Å)	Fy (kcal/mol/Å)	Fz (kcal/mol/Å)	x (Å)	y (Å)	z (Å)
N1	-4.3	5.4	-2.7	2.073	-4.689	1.634
C2	12.2	-19.0	8.7	1.568	-3.656	1.471
C3	-29.3	41.9	-27.0	0.994	-2.376	1.328
C4	-14.8	8.2	2.9	1.765	-1.201	1.481
C5	-69.5	-50.5	-25.0	1.207	0.077	1.320
C6	82.2	-1.1	34.4	-0.194	0.175	0.879
C7	-5.7	29.0	-12.2	-0.756	1.513	0.662
Cl8	9.3	-0.7	-5.2	-2.258	1.790	1.635
C9	3.0	23.3	7.4	-1.147	1.753	-0.799
O10	3.5	-0.5	30.7	0.089	1.645	-1.545
C11	-53.3	-9.8	-49.6	-0.006	1.676	-2.842
F12	7.3	9.9	5.0	1.157	1.605	-3.426
F13	21.6	-26.1	6.8	-0.690	2.799	-3.279
F14	11.6	25.9	13.2	-0.738	0.601	-3.338
C15	-49.5	3.5	-18.3	-0.893	-0.984	0.702
C16	32.0	-31.8	24.2	-0.353	-2.225	0.875
H17	9.8	-1.9	4.2	2.793	-1.286	1.757
H18	17.8	25.3	3.6	1.765	0.944	1.492
H19	-10.0	-9.1	3.5	-0.025	2.296	0.928
H20	7.0	-18.5	1.1	-1.566	2.777	-0.923
H21	-4.4	-6.4	-8.4	-1.860	1.009	-1.106
H22	20.2	0.1	5.4	-1.963	-0.929	0.402
H23	3.1	2.7	-2.7	-0.970	-3.111	0.766

## C=C(C)[C@H]1N[C@@H]1S

Energy above the relaxed shape: 58.5 kcal/mol

atom	Fx (kcal/mol/Å)	Fy (kcal/mol/Å)	Fz (kcal/mol/Å)	x (Å)	y (Å)	z (Å)
C1	94.6	33.1	286.7	-1.104	1.546	0.695
C2	52.3	-103.7	-190.4	-0.540	0.862	-0.117
C3	7.0	-16.6	-33.1	-1.262	0.917	-1.430
C4	0.6	3.7	11.8	0.661	-0.012	-0.102
N5	-0.7	-0.7	-1.2	1.309	-0.281	1.184
C6	-0.6	1.6	1.2	0.614	-1.371	0.498
S7	-0.2	-0.1	-0.6	1.531	-2.650	-0.332
H8	-47.2	8.9	-69.6	-0.377	1.447	1.892
H9	-101.5	71.9	-0.3	-1.821	2.143	0.949
H10	-1.0	-0.1	-2.4	-1.589	-0.080	-1.734
H11	0.9	-0.8	-0.3	-2.132	1.565	-1.373
H12	-1.1	-0.1	-2.6	-0.604	1.290	-2.217
H13	-2.5	1.8	0.2	1.312	0.079	-0.967
H14	0.1	0.4	0.5	2.307	-0.385	1.039
H15	-0.2	0.0	0.3	-0.301	-1.685	0.979
H16	-0.3	0.5	-0.1	1.825	-3.364	0.763